Calculated positions (Å), a relaxed molecule. Atoms in no particular order

atom x y z
H1 3.222 2.039 1.743
O2 0.381 0.528 -1.438
H3 4.841 0.355 0.186
H4 2.704 -0.443 -0.783
H5 -1.805 -0.599 -1.388
H6 -2.534 1.401 0.632
C7 0.460 0.765 -0.257
O8 -3.456 -0.685 1.297
O9 1.581 0.786 0.455
H10 2.896 1.302 -1.054
H11 -2.975 -3.160 0.408
N12 -2.239 -0.232 -0.560
C13 2.781 0.529 -0.298
H14 -4.347 -2.527 -0.489
C15 -3.007 -1.051 0.230
C16 -3.275 -2.423 -0.332
O17 -0.560 1.042 0.551
H18 -2.756 -2.612 -1.268
H19 3.748 -0.208 1.457
H20 -1.771 1.734 -0.964
C21 3.906 0.565 0.701
O22 4.046 1.839 1.295
C23 -1.838 1.054 -0.121

SMILES: CC(=O)NCOC(=O)OCCO